Molecules relaxed and distorted, calculated positions (Å). Atoms in the order of the SMILES, hydrogens last

## CS(=O)(=O)C1C=COC=C1

Relaxed:
Positions:
C1 1.561 1.285 0.257
S2 1.138 0.489 -1.262
O3 0.718 1.495 -2.196
O4 2.199 -0.416 -1.607
C5 -0.314 -0.511 -0.863
C6 -1.453 0.345 -0.415
C7 -1.953 0.250 0.816
O8 -1.526 -0.628 1.770
C9 -0.577 -1.525 1.372
C10 0.007 -1.538 0.174
H11 1.803 0.532 1.000
H12 0.733 1.912 0.575
H13 2.435 1.892 0.028
H14 -0.505 -0.966 -1.840
H15 -1.871 1.068 -1.097
H16 -2.767 0.855 1.181
H17 -0.366 -2.240 2.150
H18 0.739 -2.300 -0.045

22.9 kcal/mol higher:
Positions:
C1 1.561 1.285 0.257
S2 1.138 0.489 -1.262
O3 0.718 1.495 -2.196
O4 2.199 -0.416 -1.607
C5 -0.275 -0.421 -0.667
C6 -1.453 0.345 -0.415
C7 -1.953 0.250 0.816
O8 -1.526 -0.628 1.770
C9 -0.577 -1.525 1.372
C10 0.007 -1.538 0.174
H11 1.803 0.532 1.000
H12 0.733 1.912 0.575
H13 2.435 1.892 0.028
H14 -0.505 -0.966 -1.840
H15 -1.871 1.068 -1.097
H16 -2.767 0.855 1.181
H17 -0.366 -2.240 2.150
H18 0.739 -2.300 -0.045

## COCC(=O)CC(=O)CCl

Relaxed:
Positions:
C1 0.562 1.537 1.814
O2 0.222 0.307 1.209
C3 -1.171 0.100 1.202
C4 -1.514 -1.027 0.249
O5 -2.582 -1.584 0.314
C6 -0.458 -1.394 -0.770
C7 0.052 -0.161 -1.481
O8 -0.673 0.774 -1.733
C9 1.517 -0.104 -1.855
Cl10 2.047 -1.614 -2.636
H11 0.126 2.372 1.259
H12 0.213 1.576 2.849
H13 1.644 1.619 1.799
H14 -1.548 -0.151 2.196
H15 -1.696 0.994 0.843
H16 0.365 -1.907 -0.272
H17 -0.898 -2.078 -1.495
H18 2.107 0.022 -0.950
H19 1.684 0.718 -2.541

99.6 kcal/mol higher:
Positions:
C1 0.563 1.592 1.836
O2 0.234 0.298 1.206
C3 -1.254 -0.028 1.130
C4 -1.311 -0.973 0.265
O5 -2.542 -1.540 0.378
C6 -0.506 -1.419 -0.824
C7 0.140 -0.053 -1.447
O8 -0.727 0.800 -1.699
C9 1.460 -0.034 -1.780
Cl10 2.066 -1.690 -2.642
H11 0.085 2.413 1.361
H12 0.053 1.625 2.921
H13 1.651 1.701 1.724
H14 -1.545 -0.223 2.154
H15 -1.647 1.081 0.912
H16 0.416 -1.829 -0.326
H17 -0.834 -2.200 -1.513
H18 2.119 0.052 -1.034
H19 1.867 0.606 -2.504

## C#CC/C=C\C(=O)CC(=O)OC

Relaxed:
Positions:
C1 3.182 2.769 -2.911
C2 2.533 2.421 -1.957
C3 1.722 1.996 -0.818
C4 0.393 1.434 -1.247
C5 -0.517 0.860 -0.447
C6 -0.344 0.688 1.008
O7 0.604 1.134 1.624
C8 -1.449 -0.074 1.732
C9 -1.704 -1.409 1.081
O10 -2.567 -1.632 0.270
O11 -0.810 -2.318 1.490
C12 -0.942 -3.603 0.867
H13 3.761 3.081 -3.745
H14 2.262 1.260 -0.221
H15 1.561 2.837 -0.142
H16 0.166 1.507 -2.303
H17 -1.436 0.486 -0.880
H18 -2.370 0.504 1.667
H19 -1.146 -0.197 2.767
H20 -0.835 -3.510 -0.209
H21 -0.147 -4.208 1.284
H22 -1.914 -4.032 1.094

104.9 kcal/mol higher:
Positions:
C1 3.071 2.796 -2.952
C2 2.591 2.514 -1.902
C3 1.740 1.939 -0.904
C4 0.389 1.331 -1.331
C5 -0.557 0.888 -0.504
C6 -0.359 0.628 0.915
O7 0.651 1.252 1.609
C8 -1.533 0.091 1.788
C9 -1.735 -1.347 0.961
O10 -2.539 -1.665 0.326
O11 -0.820 -2.273 1.552
C12 -0.948 -3.682 0.930
H13 3.807 3.124 -3.707
H14 2.320 1.283 -0.293
H15 1.471 2.832 -0.243
H16 0.179 1.512 -2.302
H17 -1.444 0.533 -0.874
H18 -2.352 0.407 1.601
H19 -1.166 -0.176 2.708
H20 -0.924 -3.505 -0.270
H21 -0.183 -4.303 1.343
H22 -1.968 -3.926 1.136

## COC(=O)/C=C\C=N\OC(F)(F)F

8.0 kcal/mol higher:
Positions:
C1 -3.723 1.842 -0.658
O2 -2.338 2.212 -0.570
C3 -1.503 1.187 -0.359
O4 -1.926 0.077 -0.136
C5 -0.099 1.715 -0.317
C6 0.968 0.943 -0.083
C7 0.928 -0.470 0.166
N8 2.108 -1.043 0.356
O9 1.946 -2.379 0.594
C10 3.157 -3.000 0.774
F11 3.781 -2.489 1.823
F12 3.941 -2.850 -0.247
F13 2.933 -4.280 1.011
H14 -3.886 1.149 -1.426
H15 -4.039 1.467 0.351
H16 -4.236 2.808 -0.851
H17 -0.016 2.742 -0.552
H18 1.943 1.404 -0.108
H19 0.067 -1.011 0.189

Relaxed:
Positions:
C1 -3.729 1.864 -0.640
O2 -2.344 2.231 -0.602
C3 -1.509 1.217 -0.335
O4 -1.880 0.084 -0.140
C5 -0.112 1.704 -0.319
C6 0.965 0.935 -0.094
C7 0.955 -0.491 0.172
N8 2.103 -1.030 0.355
O9 1.931 -2.409 0.599
C10 3.155 -2.979 0.791
F11 3.791 -2.466 1.834
F12 3.941 -2.853 -0.269
F13 2.934 -4.261 1.011
H14 -3.897 1.120 -1.414
H15 -4.036 1.459 0.320
H16 -4.264 2.780 -0.862
H17 0.016 2.760 -0.509
H18 1.945 1.393 -0.107
H19 0.034 -1.056 0.210

## C=CCC[C@@H](Cl)[C@H]1CO1

Relaxed:
Positions:
C1 -1.835 0.412 -2.291
C2 -1.371 -0.634 -1.609
C3 -1.647 -0.882 -0.158
C4 -0.382 -0.784 0.697
C5 0.284 0.579 0.651
Cl6 -0.815 1.830 1.329
C7 1.565 0.601 1.424
C8 2.824 0.280 0.751
O9 2.489 1.628 1.089
H10 -2.466 1.152 -1.813
H11 -1.600 0.554 -3.336
H12 -0.734 -1.354 -2.113
H13 -2.068 -1.881 -0.029
H14 -2.386 -0.168 0.203
H15 0.355 -1.515 0.347
H16 -0.615 -1.031 1.735
H17 0.477 0.889 -0.374
H18 1.474 0.408 2.487
H19 2.813 0.061 -0.309
H20 3.638 -0.148 1.319

114.6 kcal/mol higher:
Positions:
C1 -1.908 0.368 -2.431
C2 -1.364 -0.575 -1.711
C3 -1.623 -0.818 -0.128
C4 -0.439 -0.914 0.603
C5 0.296 0.472 0.616
Cl6 -0.810 1.779 1.340
C7 1.497 0.689 1.408
C8 2.909 0.320 0.545
O9 2.406 1.702 1.028
H10 -2.459 1.172 -1.793
H11 -1.576 0.502 -3.278
H12 -0.760 -1.335 -2.274
H13 -2.184 -1.746 -0.017
H14 -2.373 -0.197 0.109
H15 0.309 -1.426 0.404
H16 -0.597 -0.942 1.826
H17 0.269 0.927 -0.396
H18 1.364 0.467 2.441
H19 2.856 0.110 -0.398
H20 3.804 -0.064 1.414

## CO[C@@H]1[C@@H]2C=CC=C[C@@H]21

Relaxed:
Positions:
C1 1.435 0.070 -1.941
O2 0.761 0.868 -0.989
C3 1.130 0.534 0.298
C4 0.536 -0.683 0.964
C5 -0.502 -1.457 0.279
C6 -1.660 -0.902 -0.129
C7 -2.031 0.441 0.267
C8 -1.227 1.186 1.048
C9 0.139 0.770 1.384
H10 1.233 -0.990 -1.773
H11 2.515 0.240 -1.901
H12 1.062 0.359 -2.920
H13 2.168 0.740 0.540
H14 1.200 -1.228 1.620
H15 -0.319 -2.511 0.122
H16 -2.383 -1.504 -0.661
H17 -3.019 0.800 0.016
H18 -1.583 2.118 1.464
H19 0.545 1.148 2.312

3.6 kcal/mol higher:
Positions:
C1 1.435 0.070 -1.941
O2 0.761 0.868 -0.989
C3 1.130 0.534 0.298
C4 0.536 -0.683 0.964
C5 -0.502 -1.457 0.279
C6 -1.660 -0.902 -0.129
C7 -2.031 0.441 0.267
C8 -1.227 1.186 1.048
C9 0.139 0.770 1.384
H10 1.233 -0.990 -1.773
H11 2.623 0.257 -1.897
H12 1.062 0.359 -2.920
H13 2.168 0.740 0.540
H14 1.200 -1.228 1.620
H15 -0.319 -2.511 0.122
H16 -2.383 -1.504 -0.661
H17 -3.019 0.800 0.016
H18 -1.583 2.118 1.464
H19 0.545 1.148 2.312

## C=CO[C@@H](/C=C\[S@](C)=O)CC

24.2 kcal/mol higher:
Positions:
C1 2.625 0.052 -0.567
C2 2.603 0.566 0.664
O3 1.534 1.024 1.365
C4 0.249 0.842 0.764
C5 -0.158 -0.591 0.967
C6 -0.762 -1.435 0.130
S7 -1.288 -1.107 -1.532
C8 -0.414 -2.501 -2.259
O9 -0.621 0.114 -2.044
C10 -0.702 1.780 1.493
C11 -2.091 1.789 0.871
H12 3.583 -0.242 -0.967
H13 1.488 -0.088 -1.375
H14 3.503 0.681 1.250
H15 0.285 1.106 -0.289
H16 0.053 -0.956 1.969
H17 -1.050 -2.427 0.461
H18 -0.793 -3.430 -1.838
H19 -0.615 -2.465 -3.326
H20 0.650 -2.384 -2.062
H21 -0.260 2.776 1.452
H22 -0.747 1.492 2.546
H23 -2.727 2.521 1.363
H24 -2.571 0.814 0.961
H25 -2.039 2.038 -0.188

Relaxed:
Positions:
C1 2.625 0.052 -0.567
C2 2.603 0.566 0.664
O3 1.534 1.024 1.365
C4 0.249 0.842 0.764
C5 -0.158 -0.591 0.967
C6 -0.762 -1.435 0.130
S7 -1.288 -1.107 -1.532
C8 -0.414 -2.501 -2.259
O9 -0.621 0.114 -2.044
C10 -0.702 1.780 1.493
C11 -2.091 1.789 0.871
H12 3.583 -0.242 -0.967
H13 1.751 -0.056 -1.189
H14 3.503 0.681 1.250
H15 0.285 1.106 -0.289
H16 0.053 -0.956 1.969
H17 -1.050 -2.427 0.461
H18 -0.793 -3.430 -1.838
H19 -0.615 -2.465 -3.326
H20 0.650 -2.384 -2.062
H21 -0.260 2.776 1.452
H22 -0.747 1.492 2.546
H23 -2.727 2.521 1.363
H24 -2.571 0.814 0.961
H25 -2.039 2.038 -0.188